## Conformers of CC[C@H]1C[C@@H]1/C=N\O (computed, isolated molecules, atoms numbered as in the SMILES, hydrogens last, from a machine-learned potential, ±0.4 kJ/mol)

conformer: shape, energy above the lowest (kJ/mol)
1: C1-C2-C3-C4 -151°; C4-C5-C6-N7 149°; C6-N7-O8-H19 -179°, 0.0
2: C1-C2-C3-C4 84°; C4-C5-C6-N7 147°; C6-N7-O8-H19 -180°, 0.9
3: C1-C2-C3-C4 -153°; C4-C5-C6-N7 -36°; C6-N7-O8-H19 180°, 8.8